**Isomers, computed (isolated molecules, 298.15 K)**

C8H14N2 (±0.8 kJ/mol):

isomer: ΔH relative to the lowest isomer listed (kJ/mol)
CC/C=C\N(C)CCC#N: 15.5
CC/C=C/N(C)CCC#N: 0.0

C17H22N4O2 (±1.4 kJ/mol):

CC[C@@H]1CC[C@@H]2CC[C@@H](C(=O)C/C=N/O)[C@@H]2c2c(C#N)n[nH]c21: 8.4
CC[C@@H]1CC[C@@H]2CC[C@@H](C(=O)C/C=N\O)[C@@H]2c2c(C#N)n[nH]c21: 4.9
CC[C@@H]1CC[C@H]2CC[C@@H](C(=O)C/C=N/O)[C@@H]2c2c(C#N)n[nH]c21: 0.0
CC[C@@H]1CC[C@@H]2CC[C@H](C(=O)C/C=N/O)[C@@H]2c2c(C#N)n[nH]c21: 20.8

C6H11NO2 (±0.8 kJ/mol):

COC/C=C\CC(N)=O: 0.0
COC/C=C/CC(N)=O: 2.9

C10H14BrNOS (±3 kJ/mol):

CC(=O)N[C@@H]1[C@@H](Br)[C@H]2S[C@@H]3CC[C@@H]3[C@@H]12: 29.4
C[S@@](=O)CC[C@H](Br)c1ccc(N)cc1: 0.0
C[S@@](=O)[C@@H](Br)CCc1ccc(N)cc1: 5.8

C9H9F2N7O (±3 kJ/mol):

CC(=O)n1cc(F)nc1Nc1cc(F)nnc1NN: 0.0
Nc1cnc(/N=C/c2cnn[nH]2)c(N(O)C(F)F)c1: 114.8

C9H8F3NO3 (±3 kJ/mol):

O=[N+]([O-])C[C@@H](O)c1ccc(C(F)(F)F)cc1: 320.7
O=C(O)[C@@H](NO)c1ccc(C(F)(F)F)cc1: 167.2
O=C(O)N(CO)c1ccc(C(F)(F)F)cc1: 0.0
COc1c([N+](=O)[O-])cc(C)cc1C(F)(F)F: 392.9
O=[N+]([O-])OCCc1ccc(C(F)(F)F)cc1: 433.2

C7H7FO (±1.7 kJ/mol):

C=Cc1ccc(CF)o1: 68.0
COc1ccc(F)cc1: 0.0
C#C[C@@H](/C=C\F)OC=C: 302.2
C#C/C=C\[C@@H](C=O)CF: 209.9
C#CC/C=C/C(=O)CF: 199.2
C#CCC(=O)/C=C/CF: 195.7

C7H18BrNSi (±1.9 kJ/mol):

C[Si](C)(C)CC[C@@H](Br)CN: 0.0
CN(C)[C@@H](Br)C[Si](C)(C)C: 15.2